A distorted molecule, calculated positions (Å) and forces (eV/Å, ±0.009). Atoms in the order of the SMILES, hydrogens last

# O=C[C@@H]1CC[C@H](C=O)CC1

Energy above the relaxed shape: 0.244 eV

atom x y z Fx Fy Fz
O1 -0.459 0.692 2.793 -0.002 0.024 0.006
C2 0.103 -0.282 2.355 0.046 -0.130 0.003
C3 1.061 -0.280 1.187 0.105 0.768 0.402
C4 1.127 1.131 0.534 -0.589 -4.258 -4.115
C5 -0.152 1.339 -0.331 0.321 0.441 0.578
C6 -0.442 0.185 -1.298 0.285 -0.042 0.207
C7 -1.665 0.501 -2.115 -0.039 0.076 0.006
O8 -2.633 -0.213 -2.209 0.034 -0.002 0.010
C9 -0.559 -1.136 -0.555 -0.010 -0.015 -0.006
C10 0.716 -1.425 0.229 0.034 0.278 -0.176
H11 -0.053 -1.274 2.821 -0.034 -0.008 0.021
H12 2.039 -0.498 1.636 -0.015 -0.062 0.029
H13 1.264 1.862 1.207 0.453 2.557 2.372
H14 1.977 1.070 -0.196 -0.435 0.358 0.725
H15 -0.047 2.275 -0.882 -0.074 0.011 -0.038
H16 -0.998 1.456 0.349 -0.083 0.018 -0.047
H17 0.392 0.131 -2.011 0.001 -0.012 -0.017
H18 -1.635 1.473 -2.643 0.005 -0.015 0.001
H19 -1.416 -1.080 0.122 -0.006 -0.001 0.003
H20 -0.774 -1.944 -1.253 0.002 -0.007 -0.004
H21 0.617 -2.359 0.786 0.012 0.034 0.039
H22 1.548 -1.561 -0.466 -0.009 -0.013 0.002